Bond dissociation enthalpy by substituent (computed, gas phase, 298.15 K, machine-learned potential, ±2 kJ/mol)

{"substituent": "carbamoyl", "molecule": "NC(=O)COC(=O)c1cccc(C(N)=O)c1", "product": "NC(=O)COC(=O)c1[c]ccc(C(N)=O)c1 + [H]", "bond_dissociation_enthalpy_kj_per_mol": 474.2}
{"substituent": "aminomethyl", "molecule": "NCCOC(=O)c1cccc(C(N)=O)c1", "product": "NCCOC(=O)c1[c]ccc(C(N)=O)c1 + [H]", "bond_dissociation_enthalpy_kj_per_mol": 475.4}
{"substituent": "hydroxymethyl", "molecule": "NC(=O)c1cccc(C(=O)OCCO)c1", "product": "NC(=O)c1cc[c]c(C(=O)OCCO)c1 + [H]", "bond_dissociation_enthalpy_kj_per_mol": 476.0}
{"substituent": "tert-butyl", "molecule": "CC(C)(C)COC(=O)c1cccc(C(N)=O)c1", "product": "CC(C)(C)COC(=O)c1[c]ccc(C(N)=O)c1 + [H]", "bond_dissociation_enthalpy_kj_per_mol": 476.1}
{"substituent": "isopropyl", "molecule": "CC(C)COC(=O)c1cccc(C(N)=O)c1", "product": "CC(C)COC(=O)c1[c]ccc(C(N)=O)c1 + [H]", "bond_dissociation_enthalpy_kj_per_mol": 476.3}
{"substituent": "ethyl", "molecule": "CCCOC(=O)c1cccc(C(N)=O)c1", "product": "CCCOC(=O)c1[c]ccc(C(N)=O)c1 + [H]", "bond_dissociation_enthalpy_kj_per_mol": 476.5}
{"substituent": "vinyl", "molecule": "C=CCOC(=O)c1cccc(C(N)=O)c1", "product": "C=CCOC(=O)c1[c]ccc(C(N)=O)c1 + [H]", "bond_dissociation_enthalpy_kj_per_mol": 476.5}
{"substituent": "methoxy", "molecule": "COCOC(=O)c1cccc(C(N)=O)c1", "product": "COCOC(=O)c1[c]ccc(C(N)=O)c1 + [H]", "bond_dissociation_enthalpy_kj_per_mol": 476.6}
{"substituent": "methyl", "molecule": "CCOC(=O)c1cccc(C(N)=O)c1", "product": "CCOC(=O)c1[c]ccc(C(N)=O)c1 + [H]", "bond_dissociation_enthalpy_kj_per_mol": 476.7}
{"substituent": "dimethylamino", "molecule": "CN(C)COC(=O)c1cccc(C(N)=O)c1", "product": "CN(C)COC(=O)c1[c]ccc(C(N)=O)c1 + [H]", "bond_dissociation_enthalpy_kj_per_mol": 476.7}
{"substituent": "cyclopropyl", "molecule": "NC(=O)c1cccc(C(=O)OCC2CC2)c1", "product": "NC(=O)c1cc[c]c(C(=O)OCC2CC2)c1 + [H]", "bond_dissociation_enthalpy_kj_per_mol": 476.7}
{"substituent": "H", "molecule": "COC(=O)c1cccc(C(N)=O)c1", "product": "COC(=O)c1[c]ccc(C(N)=O)c1 + [H]", "bond_dissociation_enthalpy_kj_per_mol": 476.8}
{"substituent": "formyl", "molecule": "NC(=O)c1cccc(C(=O)OCC=O)c1", "product": "NC(=O)c1cc[c]c(C(=O)OCC=O)c1 + [H]", "bond_dissociation_enthalpy_kj_per_mol": 477.0}
{"substituent": "methoxycarbonyl", "molecule": "COC(=O)COC(=O)c1cccc(C(N)=O)c1", "product": "COC(=O)COC(=O)c1[c]ccc(C(N)=O)c1 + [H]", "bond_dissociation_enthalpy_kj_per_mol": 477.1}
{"substituent": "mercapto", "molecule": "NC(=O)c1cccc(C(=O)OCS)c1", "product": "NC(=O)c1cc[c]c(C(=O)OCS)c1 + [H]", "bond_dissociation_enthalpy_kj_per_mol": 477.2}
{"substituent": "carboxy", "molecule": "NC(=O)c1cccc(C(=O)OCC(=O)O)c1", "product": "NC(=O)c1cc[c]c(C(=O)OCC(=O)O)c1 + [H]", "bond_dissociation_enthalpy_kj_per_mol": 477.2}
{"substituent": "acetyl", "molecule": "CC(=O)COC(=O)c1cccc(C(N)=O)c1", "product": "CC(=O)COC(=O)c1[c]ccc(C(N)=O)c1 + [H]", "bond_dissociation_enthalpy_kj_per_mol": 477.2}
{"substituent": "chloro", "molecule": "NC(=O)c1cccc(C(=O)OCCl)c1", "product": "NC(=O)c1cc[c]c(C(=O)OCCl)c1 + [H]", "bond_dissociation_enthalpy_kj_per_mol": 477.3}
{"substituent": "fluoro", "molecule": "NC(=O)c1cccc(C(=O)OCF)c1", "product": "NC(=O)c1cc[c]c(C(=O)OCF)c1 + [H]", "bond_dissociation_enthalpy_kj_per_mol": 477.4}
{"substituent": "methylthio", "molecule": "CSCOC(=O)c1cccc(C(N)=O)c1", "product": "CSCOC(=O)c1[c]ccc(C(N)=O)c1 + [H]", "bond_dissociation_enthalpy_kj_per_mol": 477.4}
{"substituent": "bromo", "molecule": "NC(=O)c1cccc(C(=O)OCBr)c1", "product": "NC(=O)c1cc[c]c(C(=O)OCBr)c1 + [H]", "bond_dissociation_enthalpy_kj_per_mol": 477.4}
{"substituent": "nitro", "molecule": "NC(=O)c1cccc(C(=O)OC[N+](=O)[O-])c1", "product": "NC(=O)c1cc[c]c(C(=O)OC[N+](=O)[O-])c1 + [H]", "bond_dissociation_enthalpy_kj_per_mol": 477.4}
{"substituent": "cyano", "molecule": "N#CCOC(=O)c1cccc(C(N)=O)c1", "product": "N#CCOC(=O)c1[c]ccc(C(N)=O)c1 + [H]", "bond_dissociation_enthalpy_kj_per_mol": 477.4}
{"substituent": "hydroxy", "molecule": "NC(=O)c1cccc(C(=O)OCO)c1", "product": "NC(=O)c1cc[c]c(C(=O)OCO)c1 + [H]", "bond_dissociation_enthalpy_kj_per_mol": 477.6}
{"substituent": "ethynyl", "molecule": "C#CCOC(=O)c1cccc(C(N)=O)c1", "product": "C#CCOC(=O)c1[c]ccc(C(N)=O)c1 + [H]", "bond_dissociation_enthalpy_kj_per_mol": 477.9}
{"substituent": "acetamido", "molecule": "CC(=O)NCOC(=O)c1cccc(C(N)=O)c1", "product": "CC(=O)NCOC(=O)c1[c]ccc(C(N)=O)c1 + [H]", "bond_dissociation_enthalpy_kj_per_mol": 478.2}
{"substituent": "trifluoromethyl", "molecule": "NC(=O)c1cccc(C(=O)OCC(F)(F)F)c1", "product": "NC(=O)c1cc[c]c(C(=O)OCC(F)(F)F)c1 + [H]", "bond_dissociation_enthalpy_kj_per_mol": 478.2}
{"substituent": "acetoxy", "molecule": "CC(=O)OCOC(=O)c1cccc(C(N)=O)c1", "product": "CC(=O)OCOC(=O)c1[c]ccc(C(N)=O)c1 + [H]", "bond_dissociation_enthalpy_kj_per_mol": 479.0}
{"substituent": "methylsulfonyl", "molecule": "CS(=O)(=O)COC(=O)c1cccc(C(N)=O)c1", "product": "CS(=O)(=O)COC(=O)c1[c]ccc(C(N)=O)c1 + [H]", "bond_dissociation_enthalpy_kj_per_mol": 480.3}
{"substituent": "amino", "molecule": "NCOC(=O)c1cccc(C(N)=O)c1", "product": "NCOC(=O)c1[c]ccc(C(N)=O)c1 + [H]", "bond_dissociation_enthalpy_kj_per_mol": 481.4}